Conformers, computed (gas phase, atoms numbered as in the SMILES, hydrogens last, machine-learned potential, ±0.004 eV)

C[C@@]1([Si](C)(C)C)CCSC1

conformer: shape; relative energy (eV)
1: C1-C2-Si3-C4 57°; 0.000
2: C1-C2-Si3-C4 -42°; 0.077

C[C@@]1([Si](C)(C)C)CN[C@@]23SCC[C@H]2CC[C@@H]31

1: C1-C2-Si3-C4 -58°; 0.000
2: C1-C2-Si3-C4 118°; 0.143

C[C@@]1([Si](C)(C)C)CN[C@@]23SCC[C@H]2CC[C@H]31

1: C1-C2-Si3-C4 -59°; 0.000
2: C1-C2-Si3-C4 -95°; 0.057
3: C1-C2-Si3-C4 61°; 0.157
4: C1-C2-Si3-C4 -93°; 0.193

C[C@@]1([Si](C)(C)C)CN[C@]23SCC[C@@H]2CC[C@@H]31

1: C1-C2-Si3-C4 149°; 0.000
2: C1-C2-Si3-C4 152°; 0.166
3: C1-C2-Si3-C4 50°; 0.234

C[C@@]1([Si](C)(C)C)N[C@@H](C(F)(F)F)C[C@@H]1C(=O)O

conformer: shape | relative energy (eV)
1: C1-C2-Si3-C4 -53°; N7-C8-C9-F10 63°; C13-C14-C15-O16 -24°; C14-C15-O17-H35 178° | 0.000
2: C1-C2-Si3-C4 176°; N7-C8-C9-F10 -55°; C13-C14-C15-O16 -21°; C14-C15-O17-H35 178° | 0.012
3: C1-C2-Si3-C4 -155°; N7-C8-C9-F10 -59°; C13-C14-C15-O16 -120°; C14-C15-O17-H35 179° | 0.035
4: C1-C2-Si3-C4 -60°; N7-C8-C9-F10 64°; C13-C14-C15-O16 161°; C14-C15-O17-H35 -179° | 0.080
5: C1-C2-Si3-C4 60°; N7-C8-C9-F10 62°; C13-C14-C15-O16 -28°; C14-C15-O17-H35 180° | 0.092

C[C@@]1([Si](C)(C)C)N[C@@H](C(F)(F)F)C[C@H]1C(=O)O

1: C1-C2-Si3-C4 -164°; N7-C8-C9-F10 -62°; C13-C14-C15-O16 26°; C14-C15-O17-H35 -179° | 0.000
2: C1-C2-Si3-C4 -162°; N7-C8-C9-F10 179°; C13-C14-C15-O16 -162°; C14-C15-O17-H35 178° | 0.001
3: C1-C2-Si3-C4 -65°; N7-C8-C9-F10 -178°; C13-C14-C15-O16 21°; C14-C15-O17-H35 -179° | 0.030
4: C1-C2-Si3-C4 -38°; N7-C8-C9-F10 -179°; C13-C14-C15-O16 -118°; C14-C15-O17-H35 8°; hydrogen bond O17-H···N7 1.97 Å | 0.055
5: C1-C2-Si3-C4 170°; N7-C8-C9-F10 179°; C13-C14-C15-O16 119°; C14-C15-O17-H35 180° | 0.074